**Computed reaction energies (isolated molecules, 298.15 K, from a machine-learned potential, ±0.6 kcal/mol)**

| reaction | reaction enthalpy (kcal/mol) |
| --- | --- |
| CCOCC(C)(C)C + C (methane) → CC (ethane) + CCOCC(C)C | 5.4 |
| CCOCC(C)(C)C + C (methane) → CC(C)(C)C (neopentane) + CCOC | 5.6 |
| CCOCC(C)(C)C + ClCl (chlorine) → CCOC(Cl)C(C)(C)C + Cl (hydrogen chloride) | -34.5 |
| CCOCC(C)(C)C + ClCl (chlorine) → CC(Cl)OCC(C)(C)C + Cl (hydrogen chloride) | -35.1 |